Computed bonds broken and formed (gas phase, 298.15 K, bond dissociation enthalpies in kJ/mol, from a machine-learned potential, ±3 kJ/mol)

NCc1ccc([N+](=O)[O-])o1 + Br → NBr + Cc1ccc([N+](=O)[O-])o1: ΔH 76 kJ/mol
  broken: N-C in NCc1ccc([N+](=O)[O-])o1 292, Br-H in Br 365
  formed: N-Br in NBr 218, C-H in Cc1ccc([N+](=O)[O-])o1 363

C#Cc1cc(C(=NO)N(CN)C(C#C)CCc2ccn[nH]2)cnn1 + [H][H] → C#C + C#Cc1cc(C(=NO)N(CN)CCCc2ccn[nH]2)cnn1: ΔH -36 kJ/mol
  broken: C-C in C#Cc1cc(C(=NO)N(CN)C(C#C)CCc2ccn[nH]2)cnn1 473, H-H in [H][H] 435
  formed: C-H in C#C 557, C-H in C#Cc1cc(C(=NO)N(CN)CCCc2ccn[nH]2)cnn1 387